# Computed geometry (gas phase, Å, at the energy minimum)

28
C12H12N2O2
C -1.497 0.427 2.464
H 5.038 -2.276 -1.648
H 3.858 -0.274 -3.115
H 3.091 -3.071 0.095
C 2.143 -0.769 -1.882
O 1.920 -1.665 -0.879
H 0.512 1.892 1.639
H 1.006 -0.017 0.192
H -0.317 2.619 0.262
C -3.671 0.355 0.741
C -3.760 -0.246 1.994
C 3.416 -0.872 -2.340
H -4.518 0.332 0.071
O -0.284 1.804 -2.005
C -2.498 0.989 0.350
H -2.421 1.454 -0.624
C 4.030 -1.912 -1.567
C 0.420 0.957 -1.487
H -2.735 -0.669 3.832
H -4.674 -0.737 2.297
C -2.671 -0.208 2.857
H -0.651 0.461 3.139
C -0.114 1.682 0.773
H 0.970 0.196 -3.255
N 0.654 0.860 -0.150
C 3.093 -2.341 -0.692
N 1.061 0.001 -2.273
C -1.399 1.028 1.211

Structure: O=C(NCc1ccccc1)Nc1ccco1

35
C14H17N3O
H 2.581 -2.979 -0.818
H -1.193 -1.136 0.630
H -5.008 0.867 1.290
C 4.403 0.925 -1.705
H -0.193 2.029 -2.109
H 1.268 -1.239 0.446
C 4.605 -1.384 -0.422
H 6.527 -0.615 0.173
C -1.900 2.343 -0.851
C -2.456 0.576 0.660
H 2.092 -2.206 -2.329
C -0.545 0.349 -0.807
C -4.988 -0.238 3.142
N 3.374 0.085 -1.819
H -3.572 2.419 0.499
C -4.328 0.652 2.119
C 3.471 -1.084 -1.170
H 0.308 -2.302 -0.579
N 0.513 -0.376 -1.334
H -5.877 0.248 3.540
C -1.364 -0.163 0.195
H 1.233 0.193 -1.757
H -5.280 -1.183 2.690
N 5.530 0.731 -1.024
O -3.187 -0.037 1.632
H -2.106 3.323 -1.259
C -2.737 1.835 0.147
C -0.824 1.625 -1.329
H -4.306 -0.443 3.965
H 4.311 1.867 -2.228
C 1.047 -1.499 -0.599
C 2.310 -2.029 -1.275
H 4.696 -2.322 0.105
H -4.023 1.603 2.564
C 5.617 -0.437 -0.384

Structure: CCOc1cccc(NCCc2ccncn2)c1

20
C4H10BNO4
O -0.166 -0.372 0.150
H 0.834 0.108 -1.530
C -0.909 -1.592 0.323
C 0.003 1.971 0.108
H -2.473 1.654 0.739
H -1.287 -1.615 1.347
H 0.435 -2.976 2.026
H 1.610 -2.010 1.102
O -0.065 -2.639 0.045
H 1.449 -3.751 0.787
H -1.732 -1.612 -0.386
H 1.398 3.183 -2.693
B 0.694 2.021 -1.321
H 0.812 1.942 0.845
O 1.061 0.911 -2.011
C -0.867 0.775 0.336
N -2.098 0.718 0.639
H -0.564 2.882 0.289
C 0.913 -2.846 1.052
O 0.948 3.249 -1.847

Structure: COCOC(=N)CB(O)O

19
C9H9N
C 2.485 -0.071 -0.364
C 0.578 0.492 1.584
C 2.874 0.474 0.855
H -3.232 0.031 1.121
N -2.340 -0.096 -2.169
C -2.476 -0.271 0.419
C 0.181 -0.056 0.360
H -2.244 -1.904 -1.108
C 1.918 0.753 1.829
C -2.159 -0.835 -0.936
H -2.278 0.897 -1.987
H -3.258 -0.273 -2.557
C 1.143 -0.337 -0.612
H -0.170 0.708 2.335
H 0.825 -0.753 -1.558
H 2.220 1.177 2.777
C -1.211 -0.331 0.087
H 3.225 -0.287 -1.121
H 3.917 0.682 1.046

Structure: N[C@@H]1C=C1c1ccccc1

38
C15H20FOP
H 2.505 1.881 -2.069
H 3.903 -0.624 1.194
C -3.792 0.247 1.757
C -2.433 0.497 1.871
F 0.084 1.201 -2.612
H 0.961 -1.423 1.579
C 1.844 2.462 -1.430
H 1.653 2.781 0.750
C -0.179 0.897 0.942
C 1.883 -1.394 0.993
H -4.036 0.150 -1.622
C 3.004 -0.746 1.799
H -1.963 0.600 2.838
O 0.246 1.029 2.078
C -4.374 0.123 0.498
H 1.081 -3.629 -0.797
H 2.913 1.602 0.351
C 1.959 2.015 0.041
H 1.402 -3.005 -2.413
C 0.160 -1.695 -1.204
C -1.635 0.620 0.729
H 3.260 -1.366 2.657
C -3.589 0.246 -0.642
H -1.635 0.571 -1.430
C 0.646 -3.079 -1.631
H -0.182 -3.672 -2.017
C 0.450 1.857 -1.446
H 2.698 0.228 2.172
C -2.224 0.492 -0.530
H 2.149 -2.429 0.765
H 1.931 3.520 -1.658
C 0.794 1.000 -0.204
H -0.306 -1.195 -2.053
H -0.336 2.579 -1.225
H -5.434 -0.069 0.407
H -0.590 -1.780 -0.417
H -4.399 0.151 2.646
P 1.578 -0.644 -0.667

Structure: CCP(CC)[C@@]1(C(=O)c2ccccc2)CC[C@H]1F

17
C7H10
C 0.681 0.072 0.142
H 2.370 -0.475 1.484
C 1.208 1.605 1.472
H -1.961 -0.837 -2.399
H 0.246 2.150 -0.486
H -0.905 1.511 0.704
H -3.136 -1.625 -1.209
C -1.136 -1.454 -0.563
C 0.126 1.467 0.354
H 0.805 1.735 2.476
H -1.335 -1.911 0.400
C 1.608 0.192 1.104
C 0.277 -1.007 -0.805
H 0.961 -1.851 -0.693
H 0.363 -0.646 -1.833
C -2.131 -1.297 -1.434
H 1.958 2.372 1.286

Structure: C=CCC1=CCC1